## Enthalpies of isomers of C8H12O4 (calculated, isolated molecules, 298.15 K, ±0.5 kcal/mol)

isomer: relative enthalpy (kcal/mol)
- CCCC(=O)/C=C(\O)OC(C)=O: 0.0
- O=C(/C=C(\O)[C@H]1CO1)CCCO: 41.9